Conformers (calculated, isolated molecules, atoms numbered as in the SMILES, hydrogens last, ±0.1 kcal/mol)

CC(=O)N1CNC[C@@H]1NS(=O)(=O)[C@@H]([C@@H](S)C(F)(F)F)[C@H]1CN1:

| conformer | shape | energy above the lowest (kcal/mol) |
| --- | --- | --- |
| 1 | C1-C2-N4-C5 6°; C7-C8-N9-S10 -61°; C8-N9-S10-O11 -90°; N9-S10-C13-C14 161°; S10-C13-C14-S15 -76°; hydrogen bond N6-H···O12 2.12 Å; hydrogen bond N9-H···O3 2.20 Å | 0.00 |
| 2 | C1-C2-N4-C5 -4°; C7-C8-N9-S10 72°; C8-N9-S10-O11 -38°; N9-S10-C13-C14 -90°; S10-C13-C14-S15 67°; hydrogen bond N9-H···O3 2.02 Å | 2.04 |
| 3 | C1-C2-N4-C5 -173°; C7-C8-N9-S10 67°; C8-N9-S10-O11 -116°; N9-S10-C13-C14 -73°; S10-C13-C14-S15 126° | 2.76 |
| 4 | C1-C2-N4-C5 -171°; C7-C8-N9-S10 72°; C8-N9-S10-O11 26°; N9-S10-C13-C14 45°; S10-C13-C14-S15 -75° | 2.95 |
| 5 | C1-C2-N4-C5 -172°; C7-C8-N9-S10 73°; C8-N9-S10-O11 -5°; N9-S10-C13-C14 62°; S10-C13-C14-S15 81° | 3.23 |

CC(=O)N1CNC[C@@H]1NS(=O)(=O)[C@@H]([C@@H]1CN1)[C@H](S)C(F)(F)F:

| conformer | shape | energy above the lowest (kcal/mol) |
| --- | --- | --- |
| 1 | C1-C2-N4-C5 6°; C7-C8-N9-S10 82°; C8-N9-S10-O11 -7°; N9-S10-C13-C14 -166°; S10-C13-C14-C15 -74° | 0.00 |
| 2 | C1-C2-N4-C5 12°; C7-C8-N9-S10 93°; C8-N9-S10-O11 10°; N9-S10-C13-C14 -170°; S10-C13-C14-C15 -84° | 0.09 |
| 3 | C1-C2-N4-C5 12°; C7-C8-N9-S10 90°; C8-N9-S10-O11 -124°; N9-S10-C13-C14 -174°; S10-C13-C14-C15 -85° | 0.09 |
| 4 | C1-C2-N4-C5 21°; C7-C8-N9-S10 -45°; C8-N9-S10-O11 5°; N9-S10-C13-C14 -175°; S10-C13-C14-C15 -90°; hydrogen bond N6-H···O11 2.06 Å | 0.44 |
| 5 | C1-C2-N4-C5 -10°; C7-C8-N9-S10 78°; C8-N9-S10-O11 -17°; N9-S10-C13-C14 71°; S10-C13-C14-C15 -100°; hydrogen bond N9-H···O3 2.15 Å | 0.63 |

CC(=O)N1CNC[C@@H]1NS(=O)(=O)[C@H]([C@@H](S)C(F)(F)F)[C@H]1CN1:

| conformer | shape | energy above the lowest (kcal/mol) |
| --- | --- | --- |
| 1 | C1-C2-N4-C5 -9°; C7-C8-N9-S10 -62°; C8-N9-S10-O11 77°; N9-S10-C13-C14 -150°; S10-C13-C14-S15 153°; hydrogen bond N9-H···N22 2.03 Å | 0.00 |
| 2 | C1-C2-N4-C5 1°; C7-C8-N9-S10 84°; C8-N9-S10-O11 -33°; N9-S10-C13-C14 92°; S10-C13-C14-S15 152° | 1.61 |
| 3 | C1-C2-N4-C5 18°; C7-C8-N9-S10 101°; C8-N9-S10-O11 -33°; N9-S10-C13-C14 -149°; S10-C13-C14-S15 160°; hydrogen bond N9-H···N22 2.13 Å | 1.74 |
| 4 | C1-C2-N4-C5 9°; C7-C8-N9-S10 96°; C8-N9-S10-O11 -36°; N9-S10-C13-C14 -162°; S10-C13-C14-S15 89°; hydrogen bond N22-H···O3 1.99 Å | 2.86 |
| 5 | C1-C2-N4-C5 -7°; C7-C8-N9-S10 67°; C8-N9-S10-O11 119°; N9-S10-C13-C14 -166°; S10-C13-C14-S15 141°; hydrogen bond N6-H···N22 2.17 Å; hydrogen bond N9-H···O3 2.10 Å | 4.22 |

CC(=O)N1CNC[C@@H]1NS(=O)(=O)[C@H]([C@@H]1CN1)[C@H](S)C(F)(F)F:

| conformer | shape | energy above the lowest (kcal/mol) |
| --- | --- | --- |
| 1 | C1-C2-N4-C5 1°; C7-C8-N9-S10 82°; C8-N9-S10-O11 -97°; N9-S10-C13-C14 -71°; S10-C13-C14-C15 144°; hydrogen bond N9-H···N16 1.97 Å | 0.00 |
| 2 | C1-C2-N4-C5 5°; C7-C8-N9-S10 125°; C8-N9-S10-O11 -156°; N9-S10-C13-C14 -157°; S10-C13-C14-C15 158° | 1.09 |
| 3 | C1-C2-N4-C5 177°; C7-C8-N9-S10 81°; C8-N9-S10-O11 -156°; N9-S10-C13-C14 -104°; S10-C13-C14-C15 143° | 1.60 |
| 4 | C1-C2-N4-C5 7°; C7-C8-N9-S10 65°; C8-N9-S10-O11 -37°; N9-S10-C13-C14 7°; S10-C13-C14-C15 135°; hydrogen bond N16-H···O3 2.15 Å | 1.78 |
| 5 | C1-C2-N4-C5 10°; C7-C8-N9-S10 91°; C8-N9-S10-O11 7°; N9-S10-C13-C14 -55°; S10-C13-C14-C15 160°; hydrogen bond N16-H···O3 2.08 Å | 2.93 |

CC(=O)N1CO[C@@H](C[C@@]23C[C@@H](Cl)C[C@@H]2CCN3)[C@@](O)(F)[C@@H]1S:

| conformer | shape | energy above the lowest (kcal/mol) |
| --- | --- | --- |
| 1 | C1-C2-N4-C5 9°; O6-C7-C8-C9 -177°; C7-C8-C9-C10 51°; C7-C18-O19-H42 61°; C18-C21-S22-H44 48°; hydrogen bond O19-H···N17 1.74 Å | 0.00 |
| 2 | C1-C2-N4-C5 -17°; O6-C7-C8-C9 -82°; C7-C8-C9-C10 -179°; C7-C18-O19-H42 -160°; C18-C21-S22-H44 170° | 4.41 |

CC(=O)N1CO[C@@H](C[C@@]23C[C@@H](Cl)C[C@H]2CCN3)[C@@](O)(F)[C@H]1S:

| conformer | shape | energy above the lowest (kcal/mol) |
| --- | --- | --- |
| 1 | C1-C2-N4-C5 -179°; O6-C7-C8-C9 -152°; C7-C8-C9-C10 76°; C7-C18-O19-H42 45°; C18-C21-S22-H44 53°; hydrogen bond O19-H···N17 1.77 Å | 0.00 |
| 2 | C1-C2-N4-C5 -19°; O6-C7-C8-C9 -73°; C7-C8-C9-C10 79°; C7-C18-O19-H42 -170°; C18-C21-S22-H44 -151° | 4.14 |
| 3 | C1-C2-N4-C5 -29°; O6-C7-C8-C9 -77°; C7-C8-C9-C10 77°; C7-C18-O19-H42 -145°; C18-C21-S22-H44 -51°; hydrogen bond O19-H···O3 2.21 Å | 4.85 |